# Effects of one substituent, calculated (isolated molecules, 298.15 K, ±0.02 eV)

## Bond dissociation enthalpy

substituent	molecule	product	bond dissociation enthalpy (eV)
acetamido	CCN1CCC(NC(C)=O)C1	CCN1CC[C](NC(C)=O)C1 + [H]	4.161
aminomethyl	CCN1CCC(CN)C1	CCN1CC[C](CN)C1 + [H]	4.183
trifluoromethyl	CCN1CCC(C(F)(F)F)C1	CCN1CC[C](C(F)(F)F)C1 + [H]	4.292
isopropyl	CCN1CCC(C(C)C)C1	CCN1CC[C](C(C)C)C1 + [H]	4.174
ethynyl	C#CC1CCN(CC)C1	C#C[C]1CCN(CC)C1 + [H]	3.715
mercapto	CCN1CCC(S)C1	CCN1CC[C](S)C1 + [H]	4.002
dimethylamino	CCN1CCC(N(C)C)C1	CCN1CC[C](N(C)C)C1 + [H]	3.967
H	CCN1CCCC1	CCN1C[CH]CC1 + [H]	4.226
formyl	CCN1CCC(C=O)C1	CCN1CC[C](C=O)C1 + [H]	3.757
nitro	CCN1CCC([N+](=O)[O-])C1	CCN1CC[C]([N+](=O)[O-])C1 + [H]	4.036
carbamoyl	CCN1CCC(C(N)=O)C1	CCN1CC[C](C(N)=O)C1 + [H]	4.021
acetoxy	CCN1CCC(OC(C)=O)C1	CCN1CC[C](OC(C)=O)C1 + [H]	4.269
methylsulfonyl	CCN1CCC(S(C)(=O)=O)C1	CCN1CC[C](S(C)(=O)=O)C1 + [H]	4.247
tert-butyl	CCN1CCC(C(C)(C)C)C1	CCN1CC[C](C(C)(C)C)C1 + [H]	4.137
carboxy	CCN1CCC(C(=O)O)C1	CCN1CC[C](C(=O)O)C1 + [H]	3.925
cyclopropyl	CCN1CCC(C2CC2)C1	CCN1CC[C](C2CC2)C1 + [H]	4.087
methoxy	CCN1CCC(OC)C1	CCN1CC[C](OC)C1 + [H]	4.111
amino	CCN1CCC(N)C1	CCN1CC[C](N)C1 + [H]	3.978
methylthio	CCN1CCC(SC)C1	CCN1CC[C](SC)C1 + [H]	3.975
ethyl	CCC1CCN(CC)C1	CC[C]1CCN(CC)C1 + [H]	4.161
methoxycarbonyl	CCN1CCC(C(=O)OC)C1	CCN1CC[C](C(=O)OC)C1 + [H]	3.893
bromo	CCN1CCC(Br)C1	CCN1CC[C](Br)C1 + [H]	4.177
cyano	CCN1CCC(C#N)C1	CCN1CC[C](C#N)C1 + [H]	3.866
hydroxymethyl	CCN1CCC(CO)C1	CCN1CC[C](CO)C1 + [H]	4.315
acetyl	CCN1CCC(C(C)=O)C1	CCN1CC[C](C(C)=O)C1 + [H]	3.791
benzyl	CCN1CCC(Cc2ccccc2)C1	CCN1CC[C](Cc2ccccc2)C1 + [H]	4.178
vinyl	C=CC1CCN(CC)C1	C=C[C]1CCN(CC)C1 + [H]	3.556
fluoro	CCN1CCC(F)C1	CCN1CC[C](F)C1 + [H]	4.302
phenyl	CCN1CCC(c2ccccc2)C1	CCN1CC[C](c2ccccc2)C1 + [H]	3.663
methyl	CCN1CCC(C)C1	CCN1CC[C](C)C1 + [H]	4.146
hydroxy	CCN1CCC(O)C1	CCN1CC[C](O)C1 + [H]	4.181
chloro	CCN1CCC(Cl)C1	CCN1CC[C](Cl)C1 + [H]	4.139

## Deprotonation enthalpy

substituent	molecule	product	deprotonation enthalpy (eV)
acetyl	CC(=O)CC(C)(C)N	CC(=O)[CH-]C(C)(C)N	15.647
carbamoyl	CC(C)(N)CC(N)=O	CC(C)(N)[CH-]C(N)=O	16.089
cyano	CC(C)(N)CC#N	CC(C)(N)[CH-]C#N	16.078
formyl	CC(C)(N)CC=O	CC(C)(N)[CH-]C=O	15.544
methylsulfonyl	CC(C)(N)CS(C)(=O)=O	CC(C)(N)[CH-]S(C)(=O)=O	15.806
carboxy	CC(C)(N)CC(=O)O	CC(C)(N)[CH-]C(=O)O	15.897
nitro	CC(C)(N)C[N+](=O)[O-]	CC(C)(N)[CH-][N+](=O)[O-]	15.241
methoxycarbonyl	COC(=O)CC(C)(C)N	COC(=O)[CH-]C(C)(C)N	15.908